## Enthalpies of homolysis (computed, gas phase, 298.15 K, from a machine-learned potential, ±1.7 kJ/mol)

### C=CCCSC

bond,radicals formed,enthalpy of homolysis (kJ/mol)
C-H,[CH]=CCCSC + [H] (hydrogen atom),465
C-H,C=[C]CCSC + [H] (hydrogen atom),450
C-C,[CH]=C (vinyl radical) + [CH2]CSC,415
C-H,[CH2]SCCC=C + [H] (hydrogen atom),391
C-H,C=CC[CH]SC + [H] (hydrogen atom),388
C-H,C=C[CH]CSC + [H] (hydrogen atom),349
C-S,C=CCC[S] + [CH3] (methyl radical),307
C-S,[CH2]CC=C + C[S],305
C-C,[CH2]C=C (allyl radical) + [CH2]SC,280

### C=CCC[SiH3]

bond,radicals formed,enthalpy of homolysis (kJ/mol)
C-H,[CH]=CCC[SiH3] + [H] (hydrogen atom),464
C-H,C=[C]CC[SiH3] + [H] (hydrogen atom),450
C-H,C=CC[CH][SiH3] + [H] (hydrogen atom),410
C-C,[CH]=C (vinyl radical) + [CH2]C[SiH3],409
Si-H,C=CCC[SiH2] + [H] (hydrogen atom),387
C-Si,[CH2]CC=C + [SiH3],358
C-H,C=C[CH]C[SiH3] + [H] (hydrogen atom),347
C-C,[CH2]C=C (allyl radical) + [CH2][SiH3],300